Conformers, computed (isolated molecules, atoms numbered as in the SMILES, hydrogens last, machine-learned potential, ±0.004 eV)

O[C@H](F)/C=C\C(F)(F)F

| conformer | shape | relative energy (eV) |
| --- | --- | --- |
| 1 | H10-O1-C2-F3 -72°; O1-C2-C4-C5 -123°; C4-C5-C6-F7 51° | 0.000 |
| 2 | H10-O1-C2-F3 -73°; O1-C2-C4-C5 -142°; C4-C5-C6-F7 -22° | 0.010 |
| 3 | H10-O1-C2-F3 -71°; O1-C2-C4-C5 -109°; C4-C5-C6-F7 139° | 0.012 |
| 4 | H10-O1-C2-F3 -73°; O1-C2-C4-C5 -134°; C4-C5-C6-F7 108° | 0.013 |
| 5 | H10-O1-C2-F3 69°; O1-C2-C4-C5 83°; C4-C5-C6-F7 -40° | 0.077 |

O[C@H](F)/C=C/CF

| conformer | shape | relative energy (eV) |
| --- | --- | --- |
| 1 | H8-O1-C2-F3 77°; O1-C2-C4-C5 122°; C4-C5-C6-F7 1° | 0.000 |
| 2 | H8-O1-C2-F3 70°; O1-C2-C4-C5 -20°; C4-C5-C6-F7 -124° | 0.034 |
| 3 | H8-O1-C2-F3 -70°; O1-C2-C4-C5 -11°; C4-C5-C6-F7 125° | 0.045 |
| 4 | H8-O1-C2-F3 -65°; O1-C2-C4-C5 -123°; C4-C5-C6-F7 127° | 0.047 |